## Computed reaction energies (gas phase, 298.15 K, machine-learned potential, ±0.6 kcal/mol)

reaction                                                                          type                                                heat of reaction (kcal/mol)
CC(=O)C(O)CN + methane, C ⇌ CC(=O)C(C)O + methylamine, CN                         exchange of groups with methane                     6.6
CC(=O)C(O)CN ⇌ CC(=O)C=CN + water, O                                              loss of water                                       -1.6
CC(=O)C(O)F + hydrogen, [H][H] ⇌ CC(O)C(O)F                                       hydrogenation of the C=O bond                       -18.7
CC(=O)C(O)F + hydrogen cyanide, C#N ⇌ CC(O)(C#N)C(O)F                             addition of hydrogen cyanide to the carbonyl group  -11.0
CC(=O)C(O)S(C)=O + water, O ⇌ CS(=O)C(O)C(C)(O)O                                  hydration of the carbonyl group                     -8.3
CC(=O)C(O)S(C)=O + methanol, CO ⇌ COC(C)(O)C(O)S(C)=O                             addition of methanol to the carbonyl group          -11.5
CC(=O)C(O)[N+](=O)[O-] + 3 hydrogen, [H][H] ⇌ CC(=O)C(N)O + 2 water, O            reduction of the nitro group with hydrogen          -110.5
CC(=O)C(O)[N+](=O)[O-] + methane, C ⇌ CC(O)[N+](=O)[O-] + acetaldehyde, CC=O      exchange of groups with methane                     4.6
CC(=O)NC(O)C(C)=O + water, O ⇌ CC(=O)C(N)O + acetic acid, CC(=O)O                 hydrolysis of the C(=O)-N bond                      4.7
CC(=O)NC(O)C(C)=O + hydrogen, [H][H] ⇌ CC(=O)NC(O)C(C)O                           hydrogenation of the C=O bond                       -16.8
CC(=O)OC(O)C(C)=O + chlorine, ClCl ⇌ CC(=O)C(O)OC(=O)CCl + hydrogen chloride, Cl  chlorination of a saturated carbon                  -23.1
CC(=O)OC(O)C(C)=O + hydrogen cyanide, C#N ⇌ CC(=O)OC(O)C(C)(O)C#N                 addition of hydrogen cyanide to the carbonyl group  -13.8